**Geometry (computed, gas phase, Å, at the energy minimum)**

34
C10H17BO4S2
H 1.711 -1.520 2.443
O -0.250 -0.500 -2.570
H -1.086 -0.464 -2.090
C 0.844 -0.223 -1.672
H 1.970 -1.715 -0.511
S -2.211 -0.564 -0.139
H 1.066 -0.626 -4.150
H -0.221 -0.516 4.025
H -1.706 -0.952 2.222
S -2.560 1.184 2.355
B 2.124 -0.270 -2.616
C -3.370 0.479 0.861
H 0.500 1.889 -1.895
C 0.684 -1.302 2.155
H 1.706 1.487 -0.702
O 3.352 -0.068 -2.061
C 0.026 -0.194 3.016
H 4.051 -0.113 -2.716
O -1.418 2.225 -0.459
C 0.611 -0.656 0.769
H -3.730 1.308 0.262
H 0.278 -2.127 -0.791
C -1.211 0.019 2.159
C 0.958 -1.309 -0.549
C -0.343 1.455 0.035
O 2.000 -0.506 -3.944
C -0.726 0.108 0.700
H 0.102 -2.223 2.228
C 0.723 1.201 -1.079
H 0.671 0.684 3.072
H -4.190 -0.171 1.152
H 0.103 2.079 0.813
H 1.337 0.158 0.877
H -1.795 1.742 -1.201

Structure: OB(O)[C@@]1(O)C[C@@H]2CC[C@H]3SCS[C@]23[C@H](O)C1

30
C9H13BN2O3S2
H -1.104 -3.110 1.329
C -0.227 0.097 0.411
H -0.429 -1.335 -2.532
C -0.546 -2.359 0.771
H -4.300 -1.211 1.730
O -3.093 -0.139 -0.043
B -2.554 -0.781 1.024
C -0.969 -0.958 1.244
H -0.574 1.099 0.659
S -0.715 -0.726 3.031
H -2.410 0.127 -0.672
S 1.587 0.101 0.719
N 2.502 2.776 -2.127
C 2.525 3.878 -1.377
H 2.755 4.803 -1.889
C 1.957 1.608 -0.119
C 2.217 1.643 -1.486
H 0.956 -1.446 -1.430
H 1.829 2.870 1.621
H -0.389 -3.441 -1.100
C 2.015 2.824 0.555
H 2.197 0.734 -2.074
H -1.863 -2.498 -0.938
C -0.790 -2.496 -0.732
O -0.511 -0.074 -0.969
H 0.624 -0.745 3.006
C -0.131 -1.357 -1.487
O -3.374 -1.342 1.949
H 0.514 -2.511 0.993
N 2.299 3.968 -0.067

Structure: OB(O)[C@@]1(S)CCCO[C@@H]1Sc1cncnc1

30
C9H13BN2O3S2
C 0.777 -2.203 -0.189
C -1.785 1.755 0.643
H 0.952 0.402 -0.980
H 1.048 2.910 -0.011
C 0.176 0.449 -0.217
C 2.941 -3.743 -0.098
H -2.445 2.598 0.446
H 0.834 -2.640 -2.296
N 2.530 -3.230 1.062
H 0.662 1.011 2.959
H -0.468 2.915 1.897
O -2.921 0.770 -1.797
B -1.629 1.168 -1.900
O 0.851 0.684 0.987
H -3.294 0.542 -2.652
C -0.009 0.831 2.123
C -0.849 1.548 -0.555
N 2.387 -3.572 -1.298
C 1.442 -2.463 1.007
H -1.674 1.994 2.787
H -2.419 0.869 0.735
S 0.101 3.071 -0.944
H -0.171 1.641 -3.090
H 3.822 -4.370 -0.061
C -0.999 1.962 1.931
O -1.044 1.240 -3.126
H -0.540 -0.110 2.290
C 1.303 -2.796 -1.332
S -0.668 -1.194 -0.256
H 1.087 -2.041 1.938

Structure: OB(O)[C@@]1(S)CCCO[C@H]1Sc1cncnc1

22
C5H12BNO2S
C 1.001 0.937 -0.055
H 1.468 1.358 0.840
C 0.628 -0.519 0.223
H -0.966 2.159 1.436
H 1.747 1.011 -0.854
C -0.432 -0.555 1.327
O -0.742 -2.322 -0.929
H 0.003 -0.164 2.253
C -1.632 0.307 0.933
H 1.357 -0.418 -2.338
H -2.365 0.318 1.739
H 2.886 -1.262 -0.167
N -1.289 1.686 0.601
O 0.729 -1.140 -2.303
H -0.751 -1.581 1.512
H -0.880 -2.796 -1.752
H -0.674 1.369 -1.348
C -0.247 1.747 -0.414
B 0.193 -1.346 -1.061
H 0.016 2.791 -0.584
S 2.073 -1.448 0.881
H -2.122 -0.133 0.061

Structure: OB(O)C1(S)CCNCC1

26
C7H10BN3O3S2
N -2.567 3.515 -0.744
C 1.662 -2.515 0.914
O -0.616 -1.319 -0.100
H 2.181 -1.556 -0.929
C -0.993 2.646 -2.164
N -1.953 3.519 -1.939
C -0.598 1.714 -1.185
H -1.353 -2.927 -1.086
H 1.248 -2.265 1.890
H -1.097 -0.749 1.960
C 0.523 -0.468 -0.001
B 0.307 0.398 1.335
H -0.524 2.680 -3.138
S 0.677 0.574 -1.500
H 0.120 -2.229 -1.790
H 2.602 -0.614 0.497
H 2.615 -3.016 1.062
H -2.663 2.648 1.105
C 1.839 -1.264 0.067
S 0.563 -3.708 0.086
N -1.194 1.711 -0.009
H 1.086 1.757 2.471
C -0.389 -2.482 -0.860
O 1.220 1.373 1.602
O -0.534 -0.050 2.306
C -2.160 2.629 0.148

Structure: OB(O)[C@@]1(Sc2cnncn2)CCSCO1

36
C12H18BF3O2
H -2.163 -1.487 2.689
H -2.388 0.300 -0.502
C 1.688 -1.085 -0.145
H -2.963 -0.211 1.793
C 0.797 -0.188 -3.032
H 2.013 -0.197 1.826
F 0.094 -0.027 -4.163
F 1.320 -1.421 -3.076
H -2.890 -1.382 -0.471
O 2.877 1.522 -0.016
H -1.783 1.151 3.368
C -1.176 -0.989 -1.725
C -0.380 1.132 1.674
H 1.105 -1.723 1.946
C 0.060 -0.058 0.832
H 1.421 3.444 -0.843
H -0.465 -0.006 3.493
O 0.926 2.626 -0.898
C 0.809 0.133 -0.543
H 1.273 -2.019 -0.521
H -0.890 -2.006 0.786
C -2.015 -0.730 -0.484
C -1.985 -0.612 2.067
B 1.599 1.502 -0.498
C -1.164 0.462 2.798
H -1.032 1.790 1.091
H -0.517 1.024 -1.973
H 0.463 1.728 2.028
F 1.831 0.670 -3.095
C 1.296 -0.848 1.326
H -0.758 -1.998 -1.681
H 3.291 2.386 0.006
H 2.743 -1.037 -0.400
H -1.786 -0.933 -2.627
C -1.196 -0.956 0.780
C -0.057 0.046 -1.807

Structure: OB(O)[C@@]12CC[C@@]13CCC[C@H]3CC[C@@H]2C(F)(F)F